**Enthalpies of isomers, calculated (gas phase, 298.15 K, machine-learned potential, ±1.5 kJ/mol)**

C7H9NO2S:

| isomer | ΔH relative to the lowest isomer listed (kJ/mol) |
| --- | --- |
| CCc1csc(OC(C)=O)n1 | 0.0 |
| NCOC(=O)Cc1cccs1 | 9.8 |
| Cc1ccccc1S(N)(=O)=O | 18.8 |
| N=C(Cc1cccs1)OCO | 47.5 |
| Cc1ccc(S(C)(=O)=O)cn1 | 51.0 |
| Cc1cnccc1S(C)(=O)=O | 65.7 |
| COc1cc(C(C)=O)[nH]c1S | 72.9 |
| O=CN(CS)Cc1ccco1 | 81.0 |
| C[S@@](=O)/C=C/C(=O)CCC#N | 175.1 |
| CC#C/C=N/C(=O)C[S@@](C)=O | 287.7 |
| C[S@@](=O)[C@H]1CN1c1ccco1 | 289.2 |
| CS/C=C/C=C/C=C/[N+](=O)[O-] | 409.7 |

C11H11F3O:

| isomer | ΔH relative to the lowest isomer listed (kJ/mol) |
| --- | --- |
| COc1ccc(/C(C)=C/C(F)(F)F)cc1 | 0.0 |
| COc1ccc(/C(C)=C\C(F)(F)F)cc1 | 5.3 |

C12H10FNO:

| isomer | ΔH relative to the lowest isomer listed (kJ/mol) |
| --- | --- |
| C=CO[C@@H](F)/C=C/c1ccc(C#N)cc1 | 0.0 |
| C=CO[C@@H](F)/C=C\c1ccc(C#N)cc1 | 6.7 |

C5H7N3O2:

| isomer | ΔH relative to the lowest isomer listed (kJ/mol) |
| --- | --- |
| CC(=O)Oc1cc(N)[nH]n1 | 0.0 |
| CCc1cc([N+](=O)[O-])[nH]n1 | 278.0 |
| CCc1cc([N+](=O)[O-])n[nH]1 | 278.8 |